Computed isomers (gas phase, 298.15 K):

C10H15ClO2 (±0.2 kcal/mol)

isomer	ΔH relative to the lowest isomer listed (kcal/mol)
C=C[C@@H](CC(C)=O)OC/C=C/CCl	0.0
C=C[C@@H](CC(C)=O)OC/C=C\CCl	0.3

C8H11N5O2 (±0.7 kcal/mol)

isomer	ΔH relative to the lowest isomer listed (kcal/mol)
O=C(Oc1ncncn1)N1CCCNC1	0.0
NC(=O)[C@@H]1N[C@H]1[C@@H](O)c1cncc(N)n1	9.9
COC(=O)[C@@H]1Nc2ccnnc2[C@@H](N)N1	24.7
Nc1[nH]nnc1C(=O)N[C@@H]1CC[C@@H]2O[C@@H]21	30.3
N#Cc1nnn(C[C@@H]2OCCC[C@@H]2O)n1	48.6
NC(=O)[C@@H]1CC[C@H](/C=N/c2nnon2)C1	57.5